## Enthalpies of homolysis (computed, gas phase, 298.15 K, from a machine-learned potential, ±3 kJ/mol)

### CN(CCc1ccccc1)C(=O)CC(C)(C)C

| bond | radicals formed | enthalpy of homolysis (kJ/mol) |
| --- | --- | --- |
| C-H | CN(CCc1cc[c]cc1)C(=O)CC(C)(C)C + [H] | 473.3 |
| C-H | CN(CCc1[c]cccc1)C(=O)CC(C)(C)C + [H] | 470.5 |
| C-H | CN(CCc1c[c]ccc1)C(=O)CC(C)(C)C + [H] | 469.1 |
| C-C | [CH2]CN(C)C(=O)CC(C)(C)C + [c]1ccccc1 | 443.0 |
| C-H | [CH2]C(C)(C)CC(=O)N(C)CCc1ccccc1 + [H] | 426.4 |
| C-H | CN(CCc1ccccc1)C(=O)[CH]C(C)(C)C + [H] | 398.5 |
| C-H | CN([CH]Cc1ccccc1)C(=O)CC(C)(C)C + [H] | 395.8 |
| C-H | [CH2]N(CCc1ccccc1)C(=O)CC(C)(C)C + [H] | 386.8 |
| C-N | C[N]C(=O)CC(C)(C)C + [CH2]Cc1ccccc1 | 384.2 |
| C-N | C[N]CCc1ccccc1 + CC(C)(C)C[C]=O | 380.9 |
| C-H | CN(C[CH]c1ccccc1)C(=O)CC(C)(C)C + [H] | 373.0 |
| C-N | [CH3] + CC(C)(C)CC(=O)[N]CCc1ccccc1 | 369.2 |
| C-C | CN([C]=O)CCc1ccccc1 + [CH2]C(C)(C)C | 358.9 |
| C-C | C[C](C)CC(=O)N(C)CCc1ccccc1 + [CH3] | 358.7 |
| C-C | [CH2]C(=O)N(C)CCc1ccccc1 + C[C](C)C | 349.0 |
| C-C | [CH2]N(C)C(=O)CC(C)(C)C + [CH2]c1ccccc1 | 298.6 |

### CN(CCc1ccccc1)C(=O)CC(F)(F)F

| bond | radicals formed | enthalpy of homolysis (kJ/mol) |
| --- | --- | --- |
| C-F | CN(CCc1ccccc1)C(=O)C[C](F)F + [F] | 530.4 |
| C-H | CN(CCc1cc[c]cc1)C(=O)CC(F)(F)F + [H] | 473.2 |
| C-H | CN(CCc1c[c]ccc1)C(=O)CC(F)(F)F + [H] | 471.7 |
| C-H | CN(CCc1[c]cccc1)C(=O)CC(F)(F)F + [H] | 471.0 |
| C-C | [CH2]CN(C)C(=O)CC(F)(F)F + [c]1ccccc1 | 443.1 |
| C-H | CN(CCc1ccccc1)C(=O)[CH]C(F)(F)F + [H] | 420.7 |
| C-H | CN([CH]Cc1ccccc1)C(=O)CC(F)(F)F + [H] | 406.7 |
| C-C | [CH2]C(=O)N(C)CCc1ccccc1 + F[C](F)F | 399.7 |
| C-H | [CH2]N(CCc1ccccc1)C(=O)CC(F)(F)F + [H] | 392.5 |
| C-N | C[N]CCc1ccccc1 + O=[C]CC(F)(F)F | 391.4 |
| C-N | C[N]C(=O)CC(F)(F)F + [CH2]Cc1ccccc1 | 387.6 |
| C-N | [CH3] + O=C(CC(F)(F)F)[N]CCc1ccccc1 | 382.3 |
| C-H | CN(C[CH]c1ccccc1)C(=O)CC(F)(F)F + [H] | 379.4 |
| C-C | CN([C]=O)CCc1ccccc1 + [CH2]C(F)(F)F | 360.6 |
| C-C | [CH2]N(C)C(=O)CC(F)(F)F + [CH2]c1ccccc1 | 305.0 |

### CN(CCc1ccccc1)C(=O)CC(N)=O

| bond | radicals formed | enthalpy of homolysis (kJ/mol) |
| --- | --- | --- |
| N-H | CN(CCc1ccccc1)C(=O)CC([NH])=O + [H] | 475.6 |
| C-H | CN(CCc1cc[c]cc1)C(=O)CC(N)=O + [H] | 472.5 |
| C-H | CN(CCc1c[c]ccc1)C(=O)CC(N)=O + [H] | 471.0 |
| C-H | CN(CCc1[c]cccc1)C(=O)CC(N)=O + [H] | 469.9 |
| C-C | [CH2]CN(C)C(=O)CC(N)=O + [c]1ccccc1 | 441.6 |
| C-N | CN(CCc1ccccc1)C(=O)C[C]=O + [NH2] | 429.5 |
| C-H | CN([CH]Cc1ccccc1)C(=O)CC(N)=O + [H] | 400.4 |
| C-N | C[N]CCc1ccccc1 + NC(=O)C[C]=O | 397.7 |
| C-N | C[N]C(=O)CC(N)=O + [CH2]Cc1ccccc1 | 391.7 |
| C-H | [CH2]N(CCc1ccccc1)C(=O)CC(N)=O + [H] | 388.1 |
| C-H | CN(CCc1ccccc1)C(=O)[CH]C(N)=O + [H] | 387.1 |
| C-N | [CH3] + NC(=O)CC(=O)[N]CCc1ccccc1 | 379.6 |
| C-H | CN(C[CH]c1ccccc1)C(=O)CC(N)=O + [H] | 375.8 |
| C-C | [CH2]C(=O)N(C)CCc1ccccc1 + N[C]=O | 362.5 |
| C-C | CN([C]=O)CCc1ccccc1 + [CH2]C(N)=O | 355.2 |
| C-C | [CH2]N(C)C(=O)CC(N)=O + [CH2]c1ccccc1 | 302.2 |

### CN(CCc1ccccc1)C(=O)CCN

| bond | radicals formed | enthalpy of homolysis (kJ/mol) |
| --- | --- | --- |
| C-H | CN(CCc1cc[c]cc1)C(=O)CCN + [H] | 471.8 |
| C-H | CN(CCc1c[c]ccc1)C(=O)CCN + [H] | 470.2 |
| C-H | CN(CCc1[c]cccc1)C(=O)CCN + [H] | 469.9 |
| C-C | [CH2]CN(C)C(=O)CCN + [c]1ccccc1 | 441.2 |
| N-H | CN(CCc1ccccc1)C(=O)CC[NH] + [H] | 423.1 |
| C-H | CN([CH]Cc1ccccc1)C(=O)CCN + [H] | 407.2 |
| C-H | CN(CCc1ccccc1)C(=O)[CH]CN + [H] | 402.3 |
| C-N | C[N]CCc1ccccc1 + NCC[C]=O | 391.0 |
| C-H | [CH2]N(CCc1ccccc1)C(=O)CCN + [H] | 389.3 |
| C-H | CN(CCc1ccccc1)C(=O)C[CH]N + [H] | 389.3 |
| C-N | C[N]C(=O)CCN + [CH2]Cc1ccccc1 | 389.0 |
| C-H | CN(C[CH]c1ccccc1)C(=O)CCN + [H] | 379.7 |
| C-N | [CH3] + NCCC(=O)[N]CCc1ccccc1 | 378.4 |
| C-C | CN([C]=O)CCc1ccccc1 + [CH2]CN | 370.4 |
| C-N | [CH2]CC(=O)N(C)CCc1ccccc1 + [NH2] | 368.1 |
| C-C | [CH2]C(=O)N(C)CCc1ccccc1 + [CH2]N | 342.5 |
| C-C | [CH2]N(C)C(=O)CCN + [CH2]c1ccccc1 | 300.0 |

### CN(CCc1ccccc1)C(=O)CCO

| bond | radicals formed | enthalpy of homolysis (kJ/mol) |
| --- | --- | --- |
| C-H | CN(CCc1cc[c]cc1)C(=O)CCO + [H] | 473.2 |
| C-H | CN(CCc1c[c]ccc1)C(=O)CCO + [H] | 471.4 |
| C-H | CN(CCc1[c]cccc1)C(=O)CCO + [H] | 470.8 |
| O-H | CN(CCc1ccccc1)C(=O)CC[O] + [H] | 454.7 |
| C-C | [CH2]CN(C)C(=O)CCO + [c]1ccccc1 | 442.3 |
| C-O | [CH2]CC(=O)N(C)CCc1ccccc1 + [OH] | 410.5 |
| C-H | CN(CCc1ccccc1)C(=O)[CH]CO + [H] | 406.1 |
| C-H | CN([CH]Cc1ccccc1)C(=O)CCO + [H] | 401.3 |
| C-H | CN(CCc1ccccc1)C(=O)C[CH]O + [H] | 397.3 |
| C-N | C[N]CCc1ccccc1 + O=[C]CCO | 396.7 |
| C-N | C[N]C(=O)CCO + [CH2]Cc1ccccc1 | 391.3 |
| C-H | [CH2]N(CCc1ccccc1)C(=O)CCO + [H] | 390.3 |
| C-H | CN(C[CH]c1ccccc1)C(=O)CCO + [H] | 384.2 |
| C-N | [CH3] + O=C(CCO)[N]CCc1ccccc1 | 379.1 |
| C-C | CN([C]=O)CCc1ccccc1 + [CH2]CO | 376.7 |
| C-C | [CH2]C(=O)N(C)CCc1ccccc1 + [CH2]O | 367.0 |
| C-C | [CH2]N(C)C(=O)CCO + [CH2]c1ccccc1 | 301.3 |

### CN(CCc1ccccc1)C(=O)CF

| bond | radicals formed | enthalpy of homolysis (kJ/mol) |
| --- | --- | --- |
| C-H | CN(CCc1cc[c]cc1)C(=O)CF + [H] | 472.9 |
| C-H | CN(CCc1c[c]ccc1)C(=O)CF + [H] | 472.6 |
| C-H | CN(CCc1[c]cccc1)C(=O)CF + [H] | 472.1 |
| C-F | [CH2]C(=O)N(C)CCc1ccccc1 + [F] | 445.5 |
| C-C | [CH2]CN(C)C(=O)CF + [c]1ccccc1 | 441.2 |
| C-H | CN([CH]Cc1ccccc1)C(=O)CF + [H] | 403.5 |
| C-H | CN(CCc1ccccc1)C(=O)[CH]F + [H] | 399.8 |
| C-H | [CH2]N(CCc1ccccc1)C(=O)CF + [H] | 390.3 |
| C-N | C[N]C(=O)CF + [CH2]Cc1ccccc1 | 389.0 |
| C-N | C[N]CCc1ccccc1 + O=[C]CF | 389.0 |
| C-N | [CH3] + O=C(CF)[N]CCc1ccccc1 | 382.3 |
| C-H | CN(C[CH]c1ccccc1)C(=O)CF + [H] | 379.0 |
| C-C | CN([C]=O)CCc1ccccc1 + [CH2]F | 354.1 |
| C-C | [CH2]N(C)C(=O)CF + [CH2]c1ccccc1 | 304.5 |

### CN(CCc1ccccc1)C(=O)CN

| bond | radicals formed | enthalpy of homolysis (kJ/mol) |
| --- | --- | --- |
| C-H | CN(CCc1cc[c]cc1)C(=O)CN + [H] | 472.9 |
| C-H | CN(CCc1c[c]ccc1)C(=O)CN + [H] | 472.1 |
| C-H | CN(CCc1[c]cccc1)C(=O)CN + [H] | 472.0 |
| C-C | [CH2]CN(C)C(=O)CN + [c]1ccccc1 | 441.6 |
| N-H | CN(CCc1ccccc1)C(=O)C[NH] + [H] | 418.6 |
| C-H | CN([CH]Cc1ccccc1)C(=O)CN + [H] | 408.4 |
| C-H | [CH2]N(CCc1ccccc1)C(=O)CN + [H] | 389.0 |
| C-N | C[N]C(=O)CN + [CH2]Cc1ccccc1 | 385.1 |
| C-N | C[N]CCc1ccccc1 + NC[C]=O | 384.7 |
| C-H | CN(C[CH]c1ccccc1)C(=O)CN + [H] | 379.4 |
| C-N | [CH3] + NCC(=O)[N]CCc1ccccc1 | 377.9 |
| C-N | [CH2]C(=O)N(C)CCc1ccccc1 + [NH2] | 350.0 |
| C-H | CN(CCc1ccccc1)C(=O)[CH]N + [H] | 341.6 |
| C-C | CN([C]=O)CCc1ccccc1 + [CH2]N | 332.7 |
| C-C | [CH2]N(C)C(=O)CN + [CH2]c1ccccc1 | 299.5 |

### CN(CCc1ccccc1)C(=O)CO

| bond | radicals formed | enthalpy of homolysis (kJ/mol) |
| --- | --- | --- |
| C-H | CN(CCc1cc[c]cc1)C(=O)CO + [H] | 472.6 |
| C-H | CN(CCc1c[c]ccc1)C(=O)CO + [H] | 471.2 |
| C-H | CN(CCc1[c]cccc1)C(=O)CO + [H] | 470.4 |
| O-H | CN(CCc1ccccc1)C(=O)C[O] + [H] | 458.9 |
| C-C | [CH2]CN(C)C(=O)CO + [c]1ccccc1 | 440.0 |
| C-H | CN([CH]Cc1ccccc1)C(=O)CO + [H] | 400.8 |
| C-N | C[N]CCc1ccccc1 + O=[C]CO | 400.3 |
| C-O | [CH2]C(=O)N(C)CCc1ccccc1 + [OH] | 392.3 |
| C-N | C[N]C(=O)CO + [CH2]Cc1ccccc1 | 391.9 |
| C-H | [CH2]N(CCc1ccccc1)C(=O)CO + [H] | 390.0 |
| C-N | [CH3] + O=C(CO)[N]CCc1ccccc1 | 384.0 |
| C-H | CN(C[CH]c1ccccc1)C(=O)CO + [H] | 374.2 |
| C-H | CN(CCc1ccccc1)C(=O)[CH]O + [H] | 357.2 |
| C-C | CN([C]=O)CCc1ccccc1 + [CH2]O | 357.1 |
| C-C | [CH2]N(C)C(=O)CO + [CH2]c1ccccc1 | 301.1 |